## Deprotonation enthalpies, computed (isolated molecules, 298.15 K, ±0.5 kcal/mol)

### CCCNCC(F)(F)F

ion formed: atom, deprotonation enthalpy (kcal/mol)
- CCC[N-]CC(F)(F)F: N, 377.0

### CCCNCC(N)=O

- CCCNCC([NH-])=O: N, 358.2
- CCCN[CH-]C(N)=O: C, 373.7
- CCC[N-]CC(N)=O: N, 375.2

### CCCNCC1CC1

- CCC[N-]CC1CC1: N, 386.7

### CCCNCCC

- CCC[N-]CCC: N, 387.5